## Calculated isomers of C4H6ClNO (gas phase, 298.15 K, ±1.4 kJ/mol)

isomer: enthalpy above the lowest of these (kJ/mol)
NCC(=C=O)CCl: 0.0
C=C[C@H](Cl)OC=N: 7.3
NCCC(Cl)=C=O: 26.4